Calculated proton affinities (isolated molecules, 298.15 K, from a machine-learned potential, ±0.5 kcal/mol)

**NS(=O)(=O)c1cnoc1**

ion formed	atom	proton affinity (kcal/mol)
NS(=O)(=O)c1c[nH+]oc1	N	195.1
NS(=O)(=[OH+])c1cnoc1	O	183.6

**CS(=O)(=O)c1ncno1**

ion formed	atom	proton affinity (kcal/mol)
CS(=O)(=O)c1[nH+]cno1	N	193.0
CS(=O)(=O)c1nc[nH+]o1	N	184.6
CS(=O)(=[OH+])c1ncno1	O	179.4